Calculated electron affinities of radicals (isolated molecules, 298.15 K, machine-learned potential, ±2 kJ/mol)

radical                    anion                       electron affinity (kJ/mol)
[CH2]C(=O)NCNC(=O)CC(=O)O  [CH2-]C(=O)NCNC(=O)CC(=O)O  233.9
CC(=O)NCNC(=O)[CH]C(=O)O   CC(=O)NCNC(=O)[CH-]C(=O)O   297.8
CC(CN)[N]C(=O)c1ccccc1     CC(CN)[N-]C(=O)c1ccccc1     297.9
CC(=O)NC[N]C(=O)CC(=O)O    CC(=O)NC[N-]C(=O)CC(=O)O    334.0
CC(=O)[N]CNC(=O)CC(=O)O    CC(=O)[N-]CNC(=O)CC(=O)O    359.3
CC(=O)NCNC(=O)CC([O])=O    CC(=O)NCNC(=O)CC(=O)[O-]    410.9